Computed electron affinities of radicals (gas phase, 298.15 K, ±0.6 kcal/mol)

radical	anion	electron affinity (kcal/mol)
CC(C)(C)C[N]c1cccc(Br)c1	CC(C)(C)C[N-]c1cccc(Br)c1	48.2